Computed isomers (gas phase, 298.15 K, ±0.013 eV)

C8H16N2O:

isomer: relative enthalpy (eV)
CC(=O)NC/N=C\C(C)(C)C: 0.302
CC(=O)NC/N=C/C(C)(C)C: 0.000

C5H10S:

C/C=C/CSC: 0.716
CC(C)CC=S: 0.666
CSC=C(C)C: 0.594
C[C@@H]1CCSC1: 0.000

C13H21FN5O3P:

CP(C)[C@@]1(CNc2cc(NC(=O)O)cnn2)CN[C@@H](F)CCO1: 0.208
CP(C)[C@@]1(CNc2cc(NC(=O)O)cnn2)CN[C@H](F)CCO1: 0.000

C12H13F3:

FC(F)(F)[C@@H]1CC[C@H](c2ccccc2)C1: 0.034
FC(F)(F)[C@@H]1CC[C@@H](c2ccccc2)C1: 0.000

C14H19NO2S3:

CS[C@@H]1CC[C@@]2(S(=O)(=O)Nc3ccccc3)SCC[C@H]12: 0.688
CS[C@@H]1CC[C@]2(S(=O)(=O)Nc3ccccc3)SCC[C@@H]12: 0.460
CS[C@@H]1CC[C@@]2(S(=O)(=O)Nc3ccccc3)SCC[C@@H]12: 0.053
CS[C@@H]1CC[C@]2(S(=O)(=O)Nc3ccccc3)SCC[C@H]12: 0.000

C7H14O:

CC[C@@H]1CC[C@H]1CO: 0.958
CC(C)[C@@H]1CC[C@H]1O: 0.752
COCC1CCCC1: 0.658
COC1CCCCC1: 0.346
CC(C)[C@@H]1CCCO1: 0.310
OCCC1CCCC1: 0.269
CC[C@@H]1CC[C@@H](O)C1: 0.089
OCC1CCCCC1: 0.000